# Deprotonation enthalpies of OCCc1cnnnc1 (computed, isolated molecules, 298.15 K, machine-learned potential, ±0.5 kcal/mol)

| ion formed | atom | deprotonation enthalpy (kcal/mol) |
| --- | --- | --- |
| [O-]CCc1cnnnc1 | O | 357.0 |